## Computed reaction enthalpies from bond strengths (gas phase, 298.15 K, bond dissociation enthalpies in kcal/mol, machine-learned potential, ±0.5 kcal/mol)

CC(=O)N=CP(C)C + O -> CC(=O)O + CP(C)C=N; broken C-N in CC(=O)N=CP(C)C 72.6, O-H in O 118.6; formed C-O in CC(=O)O 109.3, N-H in CP(C)C=N 85.5; ΔH 191.2 - 194.8 = -3.6 kcal/mol